**Computed geometry (isolated molecules, Å, at the energy minimum)**

O=C(N[C@@]1(O)CCc2cnccc2C1)c1nnn[nH]1, C11H12N6O2

31
O=C(N[C@@]1(O)CCc2cnccc2C1)c1nnn[nH]1
O 1.259 2.569 1.426
H -2.408 -4.119 -1.772
H 0.760 2.269 -1.134
C 0.011 1.499 -1.318
H 3.078 2.126 3.388
C 1.017 1.381 1.620
H -2.653 0.826 -0.910
H -3.164 -2.137 -0.493
C 0.054 -2.137 -2.470
C -2.238 -2.104 -1.052
C -0.271 -0.963 -1.786
C -0.786 1.254 -0.039
H 1.538 -0.010 -1.200
N -0.684 -3.243 -2.477
C -1.916 0.283 -0.317
C -1.817 -3.213 -1.767
H -0.027 -0.303 1.262
C 1.787 0.626 2.636
C 0.666 0.218 -1.819
H -2.401 0.013 0.622
H 1.040 0.362 -2.833
N 0.082 0.663 0.989
N 2.598 -0.851 3.934
H -0.640 3.021 0.686
N 3.245 0.237 4.196
C -1.460 -0.946 -1.059
O -1.367 2.432 0.445
N 2.745 1.176 3.385
N 1.675 -0.641 2.960
H -0.693 1.888 -2.056
H 0.972 -2.175 -3.047

Rotational constants (GHz): 0.645, 0.239, 0.202

O=C(N[C@@]1(OC(F)(F)F)NCCO1)C1CC1, C8H11F3N2O3

27
O=C(N[C@@]1(OC(F)(F)F)NCCO1)C1CC1
C -0.057 -0.938 -1.432
H 0.088 -2.724 -2.590
H -1.771 -2.725 -0.110
H 0.893 -4.197 -0.749
C 1.998 0.704 1.291
H -1.555 -4.081 -1.299
H -0.547 -1.045 0.574
H -1.301 3.849 -0.376
H -0.123 1.885 -1.627
N -0.633 1.889 -0.755
C -1.054 2.584 1.386
C 0.346 -3.313 -0.461
H 0.702 -2.839 0.442
H -2.133 2.631 1.510
O 0.303 -0.217 -2.344
N -0.431 -0.429 -0.212
C -0.146 0.914 0.138
C -0.605 3.119 0.029
H -0.555 3.060 2.224
F 1.886 1.571 2.306
O 1.343 1.094 0.198
F 1.594 -0.489 1.761
C -0.129 -2.414 -1.580
C -1.109 -3.243 -0.787
H 0.392 3.560 0.094
F 3.288 0.605 1.001
O -0.684 1.188 1.367

Rotational constants (GHz): 0.751, 0.441, 0.350

O=C(NC1(S)CSC1)c1nncn1C[C@@H]1CCCC[C@H]1C(F)F, C14H20F2N4OS2

43
O=C(NC1(S)CSC1)c1nncn1C[C@@H]1CCCC[C@H]1C(F)F
C 4.099 1.009 0.072
H 0.709 3.454 0.016
H 4.514 0.780 1.055
S -3.666 -3.952 -0.074
C -1.304 -1.703 -0.506
H -4.746 -1.639 -2.322
H -2.528 -1.535 -2.093
H -0.128 1.043 0.061
C 2.577 2.783 0.836
H 1.115 -1.658 0.856
C 1.654 -0.729 -2.293
C 2.644 1.423 0.127
H 2.698 -0.491 -2.392
H -2.540 -3.900 0.650
C -4.051 -1.242 0.768
C 0.313 2.267 1.760
C 1.763 0.388 0.851
H 2.699 -1.440 0.103
H -5.756 -2.485 -1.120
H 3.037 2.684 1.826
H -4.597 -1.770 1.544
H 1.157 4.244 1.517
H -0.243 0.182 1.585
N 1.074 -1.029 -1.100
C -0.224 -1.277 -1.428
F 4.289 -0.091 -0.719
H 0.710 2.150 2.772
S -5.179 -0.253 -0.290
H 3.173 3.504 0.281
N -2.515 -1.700 -1.096
H 2.300 1.545 -0.905
C 0.342 0.925 1.044
H -3.213 -0.696 1.186
C 1.709 -1.011 0.219
O -1.110 -2.028 0.660
F 4.855 1.991 -0.481
C 1.150 3.284 1.002
N 0.788 -0.786 -3.277
C -4.934 -1.787 -1.261
C -3.704 -2.163 -0.422
H 2.198 0.233 1.848
H -0.717 2.611 1.859
N -0.412 -1.135 -2.721

Rotational constants (GHz): 0.421, 0.114, 0.102